Isomers, computed (isolated molecules, 298.15 K)

**C10H14O2 (±0.5 kcal/mol)**

| isomer | ΔH relative to the lowest isomer listed (kcal/mol) |
| --- | --- |
| C#C[C@H]1C[C@H](C(=O)O)CC[C@H]1C | 0.0 |
| CC(C)[C@H](C=O)Cc1ccco1 | 2.5 |
| O=C1[C@H](C2CC2)CC[C@H]1[C@H]1CO1 | 32.1 |
| C=CC[C@H]1COC(=O)[C@@H]1C1CC1 | 11.3 |
| C=CO[C@H](/C=C\C#CC)CCO | 55.7 |
| C#CCCOC(=O)/C=C/C(C)C | 27.7 |

**C4H5ClF3NO (±0.5 kcal/mol)**

| isomer | ΔH relative to the lowest isomer listed (kcal/mol) |
| --- | --- |
| NC(=O)C[C@H](Cl)C(F)(F)F | 0.0 |
| C/N=C(\Cl)COC(F)(F)F | 28.8 |

**C12H11NO (±0.2 kcal/mol)**

| isomer | ΔH relative to the lowest isomer listed (kcal/mol) |
| --- | --- |
| C=C[C@H](O/C=C\C#N)c1ccccc1 | 0.7 |
| C=C[C@H](O/C=C/C#N)c1ccccc1 | 0.0 |

**C13H19N5OS2 (±0.3 kcal/mol)**

| isomer | ΔH relative to the lowest isomer listed (kcal/mol) |
| --- | --- |
| NC(=O)[C@H]1[C@H](Sc2cscn2)CC[C@]23NCN[C@@H]2NC[C@@H]13 | 42.4 |
| NC(=O)[C@H]1[C@H](Sc2cscn2)CC[C@]23NCN[C@@H]2NC[C@H]13 | 21.5 |
| NC(=O)[C@H]1[C@H](Sc2cscn2)CC[C@@]23NCN[C@H]2NC[C@@H]13 | 16.3 |
| NC(=O)[C@H]1[C@H](Sc2cscn2)CC[C@@]23NCN[C@@H]2NC[C@H]13 | 0.0 |

**C8H14BN3O5S (±0.3 kcal/mol)**

| isomer | ΔH relative to the lowest isomer listed (kcal/mol) |
| --- | --- |
| O=S(=O)(N[C@H]1CNCO[C@H]1B(O)O)c1ccc[nH]1 | 0.8 |
| O=S(=O)(N[C@H]1CNCO[C@@H]1B(O)O)c1ccc[nH]1 | 0.0 |

**C6H9BO5 (±0.5 kcal/mol)**

| isomer | ΔH relative to the lowest isomer listed (kcal/mol) |
| --- | --- |
| CC(=O)CC(=O)CC(=O)B(O)O | 0.0 |
| C=CO[C@H](/C=C/C(=O)O)B(O)O | 11.6 |
| O=C(/C=C\[C@H](O)[C@H]1CO1)B(O)O | 41.4 |
| CC(=O)[C@H](O)/C=C/C(=O)B(O)O | 11.4 |
| O=C(CCC(=O)[C@H]1CO1)B(O)O | 27.9 |